**Calculated electron affinities of radicals (gas phase, 298.15 K, from a machine-learned potential, ±1.9 kJ/mol)**

radical,anion,electron affinity (kJ/mol)
CCO[CH]C(=O)OC,CCO[CH-]C(=O)OC,125.7